## Conformers (calculated, isolated molecules, atoms numbered as in the SMILES, hydrogens last, ±0.1 kcal/mol)

### Cc1nc([P@](C)[C@H](CN)C(F)F)cc(NO)c1[C@H](O)P(C)C

| conformer | shape | relative energy (kcal/mol) |
| --- | --- | --- |
| 1 | N3-C4-P5-C6 163°; C4-P5-C7-C8 162°; P5-C7-C8-N9 41°; C7-C8-N9-H32 178°; P5-C7-C10-F11 67° | 0.00 |
| 2 | N3-C4-P5-C6 51°; C4-P5-C7-C8 -76°; P5-C7-C8-N9 -73°; C7-C8-N9-H32 59°; P5-C7-C10-F11 28° | 1.91 |
| 3 | N3-C4-P5-C6 163°; C4-P5-C7-C8 24°; P5-C7-C8-N9 56°; C7-C8-N9-H32 162°; P5-C7-C10-F11 -63°; hydrogen bond N15-H···O19 1.92 Å | 2.57 |
| 4 | N3-C4-P5-C6 -4°; C4-P5-C7-C8 -173°; P5-C7-C8-N9 68°; C7-C8-N9-H32 -64°; P5-C7-C10-F11 80°; hydrogen bond N15-H···O19 2.01 Å | 3.16 |
| 5 | N3-C4-P5-C6 -14°; C4-P5-C7-C8 -162°; P5-C7-C8-N9 71°; C7-C8-N9-H32 -179°; P5-C7-C10-F11 71°; hydrogen bond N15-H···O19 1.93 Å | 3.90 |

### Cc1nc([P@](C)[C@@H](CN)C(F)F)cc(NO)c1[C@@H](O)P(C)C

| conformer | shape | relative energy (kcal/mol) |
| --- | --- | --- |
| 1 | N3-C4-P5-C6 49°; C4-P5-C7-C8 159°; P5-C7-C8-N9 -163°; C7-C8-N9-H32 -53°; P5-C7-C10-F11 60° | 0.00 |
| 2 | N3-C4-P5-C6 19°; C4-P5-C7-C8 -87°; P5-C7-C8-N9 -176°; C7-C8-N9-H32 -63°; P5-C7-C10-F11 152°; hydrogen bond N15-H···O19 1.96 Å | 1.46 |
| 3 | N3-C4-P5-C6 53°; C4-P5-C7-C8 158°; P5-C7-C8-N9 39°; C7-C8-N9-H32 65°; P5-C7-C10-F11 -73°; hydrogen bond N15-H···O19 2.07 Å | 2.13 |
| 4 | N3-C4-P5-C6 -3°; C4-P5-C7-C8 75°; P5-C7-C8-N9 -63°; C7-C8-N9-H32 -61°; P5-C7-C10-F11 62°; hydrogen bond N15-H···O19 1.92 Å | 2.47 |
| 5 | N3-C4-P5-C6 24°; C4-P5-C7-C8 -76°; P5-C7-C8-N9 -64°; C7-C8-N9-H32 63°; P5-C7-C10-F11 69° | 3.11 |

### CCOC(=O)c1nocc1[C@](C)(CC)[C@@H](Cl)C#Cn1cncn1

| conformer | shape | relative energy (kcal/mol) |
| --- | --- | --- |
| 1 | C1-C2-O3-C4 -83°; C2-O3-C4-O5 1°; O3-C4-C6-N7 23°; C9-C10-C11-C12 -4°; C10-C11-C13-C14 56° | 0.00 |
| 2 | C1-C2-O3-C4 -83°; C2-O3-C4-O5 1°; O3-C4-C6-N7 18°; C9-C10-C11-C12 -2°; C10-C11-C13-C14 56° | 0.22 |
| 3 | C1-C2-O3-C4 -180°; C2-O3-C4-O5 -3°; O3-C4-C6-N7 -25°; C9-C10-C11-C12 126°; C10-C11-C13-C14 -175° | 1.13 |
| 4 | C1-C2-O3-C4 -83°; C2-O3-C4-O5 -1°; O3-C4-C6-N7 -85°; C9-C10-C11-C12 171°; C10-C11-C13-C14 64° | 1.67 |
| 5 | C1-C2-O3-C4 180°; C2-O3-C4-O5 2°; O3-C4-C6-N7 16°; C9-C10-C11-C12 -125°; C10-C11-C13-C14 -177° | 2.26 |

### COC(=O)c1cc(Oc2nnco2)c(C)c(S(C)(=O)=O)c1

| conformer | shape | relative energy (kcal/mol) |
| --- | --- | --- |
| 1 | C1-O2-C3-O4 0°; O2-C3-C5-C6 178°; C6-C7-O8-C9 -107°; C7-O8-C9-N10 0°; C14-C16-S17-C18 -68° | 0.00 |
| 2 | C1-O2-C3-O4 0°; O2-C3-C5-C6 0°; C6-C7-O8-C9 -107°; C7-O8-C9-N10 0°; C14-C16-S17-C18 -68° | 0.55 |
| 3 | C1-O2-C3-O4 1°; O2-C3-C5-C6 -1°; C6-C7-O8-C9 52°; C7-O8-C9-N10 4°; C14-C16-S17-C18 -70° | 2.12 |

### C=C/C=C(/Cc1ccccc1)C(=O)c1cccs1

| conformer | shape | relative energy (kcal/mol) |
| --- | --- | --- |
| 1 | C1-C2-C3-C4 -179°; C3-C4-C5-C6 -117°; C4-C5-C6-C7 -92°; C3-C4-C12-O13 -117°; C4-C12-C14-C15 6° | 0.00 |
| 2 | C1-C2-C3-C4 -180°; C3-C4-C5-C6 -118°; C4-C5-C6-C7 82°; C3-C4-C12-O13 -119°; C4-C12-C14-C15 7° | 0.00 |
| 3 | C1-C2-C3-C4 180°; C3-C4-C5-C6 -117°; C4-C5-C6-C7 -90°; C3-C4-C12-O13 -117°; C4-C12-C14-C15 -176° | 0.85 |
| 4 | C1-C2-C3-C4 -179°; C3-C4-C5-C6 -2°; C4-C5-C6-C7 -91°; C3-C4-C12-O13 -121°; C4-C12-C14-C15 4° | 0.90 |

### CC(=O)NCOC(=N)CC1CC1

| conformer | shape | relative energy (kcal/mol) |
| --- | --- | --- |
| 1 | C1-C2-N4-C5 171°; C2-N4-C5-O6 -88°; N4-C5-O6-C7 -68°; C5-O6-C7-N8 1°; O6-C7-C9-C10 -65° | 0.00 |
| 2 | C1-C2-N4-C5 -15°; C2-N4-C5-O6 -75°; N4-C5-O6-C7 -71°; C5-O6-C7-N8 1°; O6-C7-C9-C10 -172° | 0.90 |
| 3 | C1-C2-N4-C5 173°; C2-N4-C5-O6 -86°; N4-C5-O6-C7 179°; C5-O6-C7-N8 4°; O6-C7-C9-C10 -173° | 2.34 |
| 4 | C1-C2-N4-C5 14°; C2-N4-C5-O6 72°; N4-C5-O6-C7 -176°; C5-O6-C7-N8 -4°; O6-C7-C9-C10 -75° | 3.59 |
| 5 | C1-C2-N4-C5 -15°; C2-N4-C5-O6 -77°; N4-C5-O6-C7 -180°; C5-O6-C7-N8 -1°; O6-C7-C9-C10 -65° | 3.90 |